Reaction enthalpies from bond strengths, calculated (isolated molecules, 298.15 K, bond dissociation enthalpies in kJ/mol, ±2 kJ/mol):

COC(=O)C(O)C(=O)OCC(N)=O + C (methane) -> CO (methanol) + COC(=O)CC(=O)OCC(N)=O; broken O-C in COC(=O)C(O)C(=O)OCC(N)=O 369, C-H in C (methane) 438; formed O-C in CO (methanol) 384, C-H in COC(=O)CC(=O)OCC(N)=O 405; ΔH 807 - 789 = 18 kJ/mol

O=CCC(=O)OC[N+](=O)[O-] + CCl (chloromethane) -> C[N+](=O)[O-] (nitromethane) + O=CCC(=O)OCCl; broken N-C in O=CCC(=O)OC[N+](=O)[O-] 245, C-Cl in CCl (chloromethane) 350; formed N-C in C[N+](=O)[O-] (nitromethane) 253, C-Cl in O=CCC(=O)OCCl 345; ΔH 595 - 598 = -3 kJ/mol